Computed electron affinities of radicals (gas phase, 298.15 K, from a machine-learned potential, ±0.02 eV)

radical,anion,electron affinity (eV)
[CH2]C(=O)NC(O)CC(=O)CBr,[CH2-]C(=O)NC(O)CC(=O)CBr,2.217
CC(=O)NC(O)CC(=O)[CH]Br,CC(=O)NC(O)CC(=O)[CH-]Br,2.819
CC(=O)NC(O)[CH]C(=O)CBr,CC(=O)NC(O)[CH-]C(=O)CBr,3.026
CC(=O)NC([O])CC(=O)CBr,CC(=O)NC([O-])CC(=O)CBr,3.272
CC(=O)[N]C(O)CC(=O)CBr,CC(=O)[N-]C(O)CC(=O)CBr,3.469